## Conformers, calculated (isolated molecules, atoms numbered as in the SMILES, hydrogens last, machine-learned potential, ±0.1 kcal/mol)

### C=CCOC(=O)OCC(C)=O

| conformer | shape | ΔE (kcal/mol) |
| --- | --- | --- |
| 1 | C1-C2-C3-O4 5°; C2-C3-O4-C5 -85°; C3-O4-C5-O6 -5°; O4-C5-O7-C8 -172°; C5-O7-C8-C9 70° | 0.00 |
| 2 | C1-C2-C3-O4 -115°; C2-C3-O4-C5 83°; C3-O4-C5-O6 7°; O4-C5-O7-C8 -180°; C5-O7-C8-C9 -77° | 0.17 |
| 3 | C1-C2-C3-O4 127°; C2-C3-O4-C5 178°; C3-O4-C5-O6 2°; O4-C5-O7-C8 174°; C5-O7-C8-C9 -71° | 0.56 |
| 4 | C1-C2-C3-O4 117°; C2-C3-O4-C5 -85°; C3-O4-C5-O6 -3°; O4-C5-O7-C8 172°; C5-O7-C8-C9 -72° | 0.56 |
| 5 | C1-C2-C3-O4 124°; C2-C3-O4-C5 176°; C3-O4-C5-O6 -2°; O4-C5-O7-C8 -174°; C5-O7-C8-C9 71° | 0.64 |

### C=CCOC(=O)OCN

| conformer | shape | ΔE (kcal/mol) |
| --- | --- | --- |
| 1 | C1-C2-C3-O4 0°; C2-C3-O4-C5 180°; C3-O4-C5-O6 0°; O4-C5-O7-C8 -180°; C5-O7-C8-N9 180° | 0.00 |
| 2 | C1-C2-C3-O4 117°; C2-C3-O4-C5 -84°; C3-O4-C5-O6 -5°; O4-C5-O7-C8 179°; C5-O7-C8-N9 177° | 0.05 |
| 3 | C1-C2-C3-O4 125°; C2-C3-O4-C5 180°; C3-O4-C5-O6 0°; O4-C5-O7-C8 -179°; C5-O7-C8-N9 179° | 0.12 |
| 4 | C1-C2-C3-O4 -2°; C2-C3-O4-C5 -180°; C3-O4-C5-O6 1°; O4-C5-O7-C8 -1°; C5-O7-C8-N9 -74° | 1.78 |
| 5 | C1-C2-C3-O4 120°; C2-C3-O4-C5 172°; C3-O4-C5-O6 -2°; O4-C5-O7-C8 -1°; C5-O7-C8-N9 75° | 2.04 |

### C=CCOC(=O)OCOC

| conformer | shape | ΔE (kcal/mol) |
| --- | --- | --- |
| 1 | C1-C2-C3-O4 -125°; C2-C3-O4-C5 -177°; C3-O4-C5-O6 0°; O4-C5-O7-C8 -174°; C5-O7-C8-O9 84° | 0.00 |
| 2 | C1-C2-C3-O4 -117°; C2-C3-O4-C5 -79°; C3-O4-C5-O6 -1°; O4-C5-O7-C8 179°; C5-O7-C8-O9 176° | 0.57 |
| 3 | C1-C2-C3-O4 0°; C2-C3-O4-C5 -179°; C3-O4-C5-O6 0°; O4-C5-O7-C8 179°; C5-O7-C8-O9 179° | 0.68 |
| 4 | C1-C2-C3-O4 -124°; C2-C3-O4-C5 -179°; C3-O4-C5-O6 -1°; O4-C5-O7-C8 179°; C5-O7-C8-O9 179° | 0.77 |
| 5 | C1-C2-C3-O4 -125°; C2-C3-O4-C5 -180°; C3-O4-C5-O6 0°; O4-C5-O7-C8 179°; C5-O7-C8-O9 -179° | 0.81 |

### C=CCOC(=O)OCOC(F)(F)F

| conformer | shape | ΔE (kcal/mol) |
| --- | --- | --- |
| 1 | C1-C2-C3-O4 -117°; C2-C3-O4-C5 84°; C3-O4-C5-O6 4°; O4-C5-O7-C8 -175°; C5-O7-C8-O9 82° | 0.00 |
| 2 | C1-C2-C3-O4 -1°; C2-C3-O4-C5 -180°; C3-O4-C5-O6 -1°; O4-C5-O7-C8 -176°; C5-O7-C8-O9 80° | 0.15 |
| 3 | C1-C2-C3-O4 125°; C2-C3-O4-C5 179°; C3-O4-C5-O6 1°; O4-C5-O7-C8 -176°; C5-O7-C8-O9 82° | 0.21 |
| 4 | C1-C2-C3-O4 0°; C2-C3-O4-C5 179°; C3-O4-C5-O6 0°; O4-C5-O7-C8 179°; C5-O7-C8-O9 -177° | 1.79 |
| 5 | C1-C2-C3-O4 -123°; C2-C3-O4-C5 -179°; C3-O4-C5-O6 0°; O4-C5-O7-C8 179°; C5-O7-C8-O9 180° | 1.82 |

### C=CCOC(=O)OCP(C)C

| conformer | shape | ΔE (kcal/mol) |
| --- | --- | --- |
| 1 | C1-C2-C3-O4 -116°; C2-C3-O4-C5 -79°; C3-O4-C5-O6 -1°; O4-C5-O7-C8 180°; C5-O7-C8-P9 176° | 0.00 |
| 2 | C1-C2-C3-O4 116°; C2-C3-O4-C5 -84°; C3-O4-C5-O6 -5°; O4-C5-O7-C8 179°; C5-O7-C8-P9 175° | 0.14 |
| 3 | C1-C2-C3-O4 -115°; C2-C3-O4-C5 -79°; C3-O4-C5-O6 -1°; O4-C5-O7-C8 179°; C5-O7-C8-P9 174° | 1.47 |
| 4 | C1-C2-C3-O4 1°; C2-C3-O4-C5 -179°; C3-O4-C5-O6 0°; O4-C5-O7-C8 179°; C5-O7-C8-P9 -179° | 1.57 |
| 5 | C1-C2-C3-O4 -125°; C2-C3-O4-C5 -179°; C3-O4-C5-O6 -1°; O4-C5-O7-C8 178°; C5-O7-C8-P9 177° | 1.67 |

### C=CCOC(=O)OCc1ccc(C)cc1

| conformer | shape | ΔE (kcal/mol) |
| --- | --- | --- |
| 1 | C1-C2-C3-O4 -115°; C2-C3-O4-C5 -78°; C3-O4-C5-O6 -1°; O4-C5-O7-C8 177°; C5-O7-C8-C9 -82° | 0.00 |
| 2 | C1-C2-C3-O4 1°; C2-C3-O4-C5 -177°; C3-O4-C5-O6 1°; O4-C5-O7-C8 -176°; C5-O7-C8-C9 85° | 0.06 |
| 3 | C1-C2-C3-O4 -117°; C2-C3-O4-C5 84°; C3-O4-C5-O6 4°; O4-C5-O7-C8 -175°; C5-O7-C8-C9 80° | 0.16 |
| 4 | C1-C2-C3-O4 -126°; C2-C3-O4-C5 -178°; C3-O4-C5-O6 0°; O4-C5-O7-C8 175°; C5-O7-C8-C9 -83° | 0.18 |
| 5 | C1-C2-C3-O4 124°; C2-C3-O4-C5 177°; C3-O4-C5-O6 -1°; O4-C5-O7-C8 -175°; C5-O7-C8-C9 80° | 0.23 |